**Calculated conformers (isolated molecules, atoms numbered as in the SMILES, hydrogens last, from a machine-learned potential, ±0.1 kcal/mol)**

**C#CC/C=C/c1cccc(-c2ccccc2)c1**

conformer,shape,energy above the lowest (kcal/mol)
1,C2-C3-C4-C5 1°; C4-C5-C6-C7 -166°; C9-C10-C11-C12 40°,0.00
2,C2-C3-C4-C5 -1°; C4-C5-C6-C7 -12°; C9-C10-C11-C12 141°,0.02
3,C2-C3-C4-C5 -1°; C4-C5-C6-C7 158°; C9-C10-C11-C12 -144°,0.10
4,C2-C3-C4-C5 122°; C4-C5-C6-C7 171°; C9-C10-C11-C12 39°,0.56
5,C2-C3-C4-C5 124°; C4-C5-C6-C7 -4°; C9-C10-C11-C12 39°,0.60

**C#CC/C=C\c1cccc(C#N)c1**

conformer,shape,energy above the lowest (kcal/mol)
1,C2-C3-C4-C5 102°; C4-C5-C6-C7 -40°,0.00
2,C2-C3-C4-C5 100°; C4-C5-C6-C7 143°,0.05
3,C2-C3-C4-C5 -140°; C4-C5-C6-C7 -40°,0.83

**C#CC/C=C/c1cccc(C(=O)OC)c1**

conformer,shape,energy above the lowest (kcal/mol)
1,C2-C3-C4-C5 0°; C4-C5-C6-C7 169°; C9-C10-C11-O12 179°; C10-C11-O13-C14 180°,0.00
2,C2-C3-C4-C5 0°; C4-C5-C6-C7 165°; C9-C10-C11-O12 -2°; C10-C11-O13-C14 -180°,0.16
3,C2-C3-C4-C5 1°; C4-C5-C6-C7 14°; C9-C10-C11-O12 1°; C10-C11-O13-C14 -180°,0.23
4,C2-C3-C4-C5 0°; C4-C5-C6-C7 14°; C9-C10-C11-O12 -179°; C10-C11-O13-C14 180°,0.23
5,C2-C3-C4-C5 125°; C4-C5-C6-C7 -167°; C9-C10-C11-O12 -1°; C10-C11-O13-C14 180°,0.80